**Electron affinities of radicals (computed, gas phase, 298.15 K, from a machine-learned potential, ±2 kJ/mol)**

radical	anion	electron affinity (kJ/mol)
[O]C(=O)CC(Cl)C1CO1	O=C([O-])CC(Cl)C1CO1	380.6